Reaction thermochemistry, calculated (isolated molecules, 298.15 K, ±0.7 kcal/mol)

| reaction | type | heat of reaction (kcal/mol) |
| --- | --- | --- |
| NC(Br)C(=O)NCNC(=O)CCl + Cl (hydrogen chloride) ⇌ CC(=O)NCNC(=O)C(N)Br + ClCl (chlorine) | reverse of the chlorination of a saturated carbon | 27.5 |